Computed isomers of C7H9NOS (isolated molecules, 298.15 K, ±0.009 eV)

isomer,enthalpy above the lowest of these (eV)
C=C[C@@H](O)S/C=C\CC#N,0.000
C=C[C@@H](O)S/C=C/CC#N,0.026